Bond lengths and angles, computed (gas phase, atoms numbered as in the SMILES, hydrogens last):

**C#CC[C@@H](C)C(=O)OC**

bond: length (Å)
C1#C2: 1.205
C2-C3: 1.461
C3-C4: 1.530
C4-C5: 1.529
C4-C6: 1.509
C6=O7: 1.205
C6-O8: 1.342
O8-C9: 1.432
C1-H10: 1.061
C3-H11: 1.090
C3-H12: 1.090
C4-H13: 1.090
C5-H14: 1.088
C5-H15: 1.090
C5-H16: 1.088
C9-H17: 1.087
C9-H18: 1.086
C9-H19: 1.084

angle: value (degrees)
C1-C2-C3: 178.9
C2-C3-C4: 111.9
C3-C4-C5: 111.9
C3-C4-C6: 109.4
C5-C4-C6: 108.9
C4-C6-O7: 125.3
C4-C6-O8: 111.3
O7-C6-O8: 123.4
C6-O8-C9: 114.4

**C#CC[C@@H](C)C(C)(C)C**

bond: length (Å)
C1#C2: 1.206
C2-C3: 1.462
C3-C4: 1.539
C4-C5: 1.526
C4-C6: 1.550
C6-C7: 1.530
C6-C8: 1.530
C6-C9: 1.529
C1-H10: 1.061
C3-H11: 1.089
C3-H12: 1.092
C4-H13: 1.095
C5-H14: 1.087
C5-H15: 1.091
C5-H16: 1.089
C7-H17: 1.091
C7-H18: 1.089
C7-H19: 1.092
C8-H20: 1.091
C8-H21: 1.091
C8-H22: 1.090
C9-H23: 1.091
C9-H24: 1.090
C9-H25: 1.090

angle: value (degrees)
C1-C2-C3: 178.9
C2-C3-C4: 112.4
C3-C4-C5: 109.1
C3-C4-C6: 112.3
C5-C4-C6: 113.9
C4-C6-C7: 109.5
C4-C6-C8: 109.8
C4-C6-C9: 112.1
C7-C6-C8: 107.6
C7-C6-C9: 108.8
C8-C6-C9: 108.9